**Reaction enthalpies from bond strengths (computed, gas phase, 298.15 K, bond dissociation enthalpies in kcal/mol, ±0.6 kcal/mol)**

CCCC(C)CCc1ccccc1 + CCl → CC + CCCC(Cl)CCc1ccccc1: ΔH -5.5 kcal/mol
  broken: C-C in CCCC(C)CCc1ccccc1 87.7, C-Cl in CCl 83.6
  formed: C-C in CC 90.0, C-Cl in CCCC(Cl)CCc1ccccc1 86.8